Bond strengths (computed, isolated molecules, 298.15 K, ±0.5 kcal/mol)

NCNC(=S)NS

| bond | radicals formed | bond dissociation enthalpy (kcal/mol) |
| --- | --- | --- |
| N-S | [NH]C(=S)NCN + [SH] (sulfanyl radical) | 62.9 |
| S-H | NCNC(=S)N[S] + [H] (hydrogen atom) | 71.3 |
| C-N | NCN[C]=S + [NH]S | 75.7 |
| C-N | [CH2]N + [NH]C(=S)NS | 80.9 |
| C-N | [NH2] (amino radical) + [CH2]NC(=S)NS | 83.6 |
| N-H | NCNC(=S)[N]S + [H] (hydrogen atom) | 85.1 |
| C-H | N[CH]NC(=S)NS + [H] (hydrogen atom) | 93.6 |
| C-N | [NH]CN + S=[C]NS | 94.7 |
| N-H | NC[N]C(=S)NS + [H] (hydrogen atom) | 101.7 |
| N-H | [NH]CNC(=S)NS + [H] (hydrogen atom) | 101.9 |

C=CC(OC(C)=O)OC(=O)CC(N)=O

| bond | radicals formed | bond dissociation enthalpy (kcal/mol) |
| --- | --- | --- |
| C-O | C=C[CH]OC(=O)CC(N)=O + CC([O])=O | 75.5 |
| C-O | C=C[CH]OC(C)=O + NC(=O)CC([O])=O | 77.6 |
| C-C | [CH2]C(=O)OC(C=C)OC(C)=O + N[C]=O | 83.9 |
| C-H | C=C[C](OC(C)=O)OC(=O)CC(N)=O + [H] (hydrogen atom) | 89.5 |
| C-C | C=CC(O[C]=O)OC(C)=O + [CH2]C(N)=O | 90.5 |
| C-H | C=CC(OC(C)=O)OC(=O)[CH]C(N)=O + [H] (hydrogen atom) | 92.8 |
| C-C | C=CC(O[C]=O)OC(=O)CC(N)=O + [CH3] (methyl radical) | 95.1 |
| C-H | [CH2]C(=O)OC(C=C)OC(=O)CC(N)=O + [H] (hydrogen atom) | 98.2 |
| C-O | C=CC([O])OC(=O)CC(N)=O + C[C]=O (acetyl radical) | 98.4 |
| C-O | C=CC([O])OC(C)=O + NC(=O)C[C]=O | 98.8 |
| C-N | C=CC(OC(C)=O)OC(=O)C[C]=O + [NH2] (amino radical) | 101.9 |
| C-C | [CH]=C (vinyl radical) + CC(=O)O[CH]OC(=O)CC(N)=O | 102.9 |
| C-H | C=[C]C(OC(C)=O)OC(=O)CC(N)=O + [H] (hydrogen atom) | 111.6 |
| C-H | [CH]=CC(OC(C)=O)OC(=O)CC(N)=O + [H] (hydrogen atom) | 112.4 |
| N-H | C=CC(OC(C)=O)OC(=O)CC([NH])=O + [H] (hydrogen atom) | 114.9 |

C#CC(C)CCC

| bond | radicals formed | bond dissociation enthalpy (kcal/mol) |
| --- | --- | --- |
| C-C | C#C[CH]C + [CH2]CC | 77.6 |
| C-C | C#C[CH]CCC + [CH3] (methyl radical) | 78.7 |
| C-H | C#C[C](C)CCC + [H] (hydrogen atom) | 86.9 |
| C-C | C#CC(C)C[CH2] + [CH3] (methyl radical) | 89.5 |
| C-C | C#CC([CH2])C + [CH2]C (ethyl radical) | 90.1 |
| C-H | C#CC(C)C[CH]C + [H] (hydrogen atom) | 98.8 |
| C-H | C#CC(C)[CH]CC + [H] (hydrogen atom) | 100.2 |
| C-H | C#CC(C)CC[CH2] + [H] (hydrogen atom) | 101.4 |
| C-H | C#CC([CH2])CCC + [H] (hydrogen atom) | 102.6 |
| C-C | [C]#C + C[CH]CCC | 123.9 |
| C-H | [C]#CC(C)CCC + [H] (hydrogen atom) | 133.0 |

Nc1cccc(Cc2ccccc2)c1

| bond | radicals formed | bond dissociation enthalpy (kcal/mol) |
| --- | --- | --- |
| C-H | Nc1cccc([CH]c2ccccc2)c1 + [H] (hydrogen atom) | 83.0 |
| C-C | Nc1c[c]ccc1 + [CH2]c1ccccc1 (benzyl radical) | 90.5 |
| N-H | [NH]c1cccc(Cc2ccccc2)c1 + [H] (hydrogen atom) | 90.7 |
| C-C | [CH2]c1cccc(N)c1 + [c]1ccccc1 (phenyl radical) | 90.7 |
| C-N | [NH2] (amino radical) + [c]1cccc(Cc2ccccc2)c1 | 104.1 |
| C-H | Nc1c[c]cc(Cc2ccccc2)c1 + [H] (hydrogen atom) | 112.3 |
| C-H | Nc1cccc(Cc2c[c]ccc2)c1 + [H] (hydrogen atom) | 112.4 |
| C-H | Nc1cccc(Cc2[c]cccc2)c1 + [H] (hydrogen atom) | 112.6 |
| C-H | Nc1cccc(Cc2cc[c]cc2)c1 + [H] (hydrogen atom) | 112.8 |
| C-H | Nc1[c]c(Cc2ccccc2)ccc1 + [H] (hydrogen atom) | 113.4 |
| C-H | Nc1[c]ccc(Cc2ccccc2)c1 + [H] (hydrogen atom) | 113.4 |
| C-H | Nc1cc[c]c(Cc2ccccc2)c1 + [H] (hydrogen atom) | 113.6 |

Cc1ccnc(N(CO)Cc2ncns2)c1

| bond | radicals formed | bond dissociation enthalpy (kcal/mol) |
| --- | --- | --- |
| C-N | Cc1ccnc([N]CO)c1 + [CH2]c1ncns1 | 68.9 |
| C-N | Cc1ccnc([N]Cc2ncns2)c1 + [CH2]O | 78.9 |
| C-H | Cc1ccnc(N([CH]c2ncns2)CO)c1 + [H] (hydrogen atom) | 79.3 |
| C-O | [CH2]N(Cc1ncns1)c1cc(C)ccn1 + [OH] (hydroxyl radical) | 91.8 |
| C-H | [CH2]c1ccnc(N(CO)Cc2ncns2)c1 + [H] (hydrogen atom) | 92.1 |
| C-H | Cc1ccnc(N([CH]O)Cc2ncns2)c1 + [H] (hydrogen atom) | 94.7 |
| C-C | [CH2]N(CO)c1cc(C)ccn1 + [c]1ncns1 | 98.6 |
| C-N | Cc1c[c]ncc1 + OC[N]Cc1ncns1 | 101.6 |
| C-C | [CH3] (methyl radical) + OCN(Cc1ncns1)c1c[c]ccn1 | 103.7 |
| C-H | Cc1c[c]nc(N(CO)Cc2ncns2)c1 + [H] (hydrogen atom) | 107.6 |
| O-H | Cc1ccnc(N(C[O])Cc2ncns2)c1 + [H] (hydrogen atom) | 108.7 |
| C-H | Cc1[c]c(N(CO)Cc2ncns2)ncc1 + [H] (hydrogen atom) | 112.8 |
| C-H | Cc1ccnc(N(CO)Cc2n[c]ns2)c1 + [H] (hydrogen atom) | 113.8 |
| C-H | Cc1[c]cnc(N(CO)Cc2ncns2)c1 + [H] (hydrogen atom) | 114.5 |

O=[N+]([O-])C(Br)CO

| bond | radicals formed | bond dissociation enthalpy (kcal/mol) |
| --- | --- | --- |
| C-N | O=[N+][O-] + OC[CH]Br | 54.6 |
| C-Br | O=[N+]([O-])[CH]CO + [Br] (bromine atom) | 62.4 |
| C-C | O=[N+]([O-])[CH]Br + [CH2]O | 83.8 |
| C-O | [CH2]C(Br)[N+](=O)[O-] + [OH] (hydroxyl radical) | 92.4 |
| C-H | O=[N+]([O-])C(Br)[CH]O + [H] (hydrogen atom) | 93.2 |
| C-H | O=[N+]([O-])[C](Br)CO + [H] (hydrogen atom) | 94.0 |
| O-H | [O]CC(Br)[N+](=O)[O-] + [H] (hydrogen atom) | 106.5 |

CCC1CCC(C(C)(C)C)C1

| bond | radicals formed | bond dissociation enthalpy (kcal/mol) |
| --- | --- | --- |
| C-C | CCC1C[CH]CC1 + C[C](C)C (tert-butyl radical) | 82.0 |
| C-C | [CH2]C (ethyl radical) + CC(C)(C)C1C[CH]CC1 | 85.5 |
| C-C | CCC1CCC([C](C)C)C1 + [CH3] (methyl radical) | 86.7 |
| C-C | [CH3] (methyl radical) + [CH2]C1CCC(C(C)(C)C)C1 | 89.2 |
| C-H | CCC1CC[C](C(C)(C)C)C1 + [H] (hydrogen atom) | 94.3 |
| C-H | CC[C]1CCC(C(C)(C)C)C1 + [H] (hydrogen atom) | 95.3 |
| C-H | CCC1C[CH]C(C(C)(C)C)C1 + [H] (hydrogen atom) | 95.9 |
| C-H | CCC1[CH]C(C(C)(C)C)CC1 + [H] (hydrogen atom) | 96.2 |
| C-H | CCC1[CH]CC(C(C)(C)C)C1 + [H] (hydrogen atom) | 96.6 |
| C-H | C[CH]C1CCC(C(C)(C)C)C1 + [H] (hydrogen atom) | 98.6 |
| C-H | [CH2]CC1CCC(C(C)(C)C)C1 + [H] (hydrogen atom) | 101.5 |
| C-H | [CH2]C(C)(C)C1CCC(CC)C1 + [H] (hydrogen atom) | 101.7 |